Calculated positions (Å) and forces (eV/Å, ±0.009), a distorted molecule. Atoms in the order of the SMILES, hydrogens last

## C=C[C@H](OC/C=C\C(N)=O)[S@@](C)=O

Energy above the relaxed shape: 11.286 eV

Positions:
C1 3.549 0.912 -0.466
C2 2.429 1.294 -0.534
C3 1.237 0.454 -0.187
O4 -0.092 1.047 -0.890
C5 -1.076 0.254 -1.153
C6 -0.853 -1.143 -1.578
C7 -1.216 -2.226 -1.164
C8 -2.182 -2.605 -0.111
N9 -2.271 -2.014 1.089
O10 -3.339 -3.399 -0.442
S11 0.749 0.687 1.711
C12 0.544 2.530 1.511
O13 -0.537 0.079 2.093
H14 4.342 1.356 -0.657
H15 3.615 -0.302 0.137
H16 2.110 2.125 -1.052
H17 1.097 -0.473 -0.311
H18 -1.791 0.777 -1.696
H19 -1.636 0.050 -0.055
H20 -0.130 -1.168 -2.427
H21 -1.027 -3.163 -1.744
H22 -1.733 -1.512 1.277
H23 -2.916 -2.249 1.681
H24 1.249 2.927 1.216
H25 -0.331 2.710 0.836
H26 0.214 2.723 2.700

Forces:
C1 4.429 -11.878 5.363
C2 -12.216 1.403 -1.118
C3 -3.883 8.080 1.687
O4 7.507 2.833 0.550
C5 -4.865 -4.378 5.690
C6 4.950 8.139 -5.090
C7 -3.394 -10.078 2.784
C8 -8.213 -2.677 -0.712
N9 -12.852 -15.852 -11.052
O10 6.635 3.469 1.143
S11 2.079 1.118 -0.932
C12 -14.898 -7.753 7.910
O13 -0.377 0.095 -0.537
H14 7.148 3.776 -1.874
H15 0.477 3.741 -1.951
H16 -0.444 2.238 -0.740
H17 0.216 -7.194 -1.294
H18 -1.174 0.713 -1.478
H19 0.517 0.687 -2.536
H20 -0.610 -0.135 0.227
H21 0.253 0.966 0.478
H22 18.793 17.657 7.052
H23 -4.520 -1.797 3.624
H24 12.740 6.914 -4.625
H25 0.682 -0.262 0.792
H26 1.021 0.175 -3.358